## Conformers (calculated, gas phase, atoms numbered as in the SMILES, hydrogens last, ±0.1 kcal/mol)

### C=C(Br)CO/C=C\[Si](C)(C)C

conformer  shape                                                                   energy above the lowest (kcal/mol)
1          C1-C2-C4-O5 0°; C2-C4-O5-C6 81°; C4-O5-C6-C7 -170°; C6-C7-Si8-C9 60°    0.00
2          C1-C2-C4-O5 -1°; C2-C4-O5-C6 -81°; C4-O5-C6-C7 167°; C6-C7-Si8-C9 119°  0.98
3          C1-C2-C4-O5 0°; C2-C4-O5-C6 177°; C4-O5-C6-C7 165°; C6-C7-Si8-C9 -176°  1.22
4          C1-C2-C4-O5 122°; C2-C4-O5-C6 -70°; C4-O5-C6-C7 170°; C6-C7-Si8-C9 59°  1.26

### C=C(Br)CO/C=C/c1ccc(C#N)cc1

conformer  shape                                                                  energy above the lowest (kcal/mol)
1          C1-C2-C4-O5 4°; C2-C4-O5-C6 83°; C4-O5-C6-C7 -8°; C6-C7-C8-C9 158°     0.00
2          C1-C2-C4-O5 1°; C2-C4-O5-C6 178°; C4-O5-C6-C7 1°; C6-C7-C8-C9 22°      0.17
3          C1-C2-C4-O5 2°; C2-C4-O5-C6 78°; C4-O5-C6-C7 -176°; C6-C7-C8-C9 162°   0.68
4          C1-C2-C4-O5 118°; C2-C4-O5-C6 175°; C4-O5-C6-C7 3°; C6-C7-C8-C9 -159°  1.06
5          C1-C2-C4-O5 -136°; C2-C4-O5-C6 73°; C4-O5-C6-C7 -1°; C6-C7-C8-C9 -23°  1.24

### C=C(Br)CO/C=C\c1ccc(C#N)cc1

conformer  shape                                                                     energy above the lowest (kcal/mol)
1          C1-C2-C4-O5 2°; C2-C4-O5-C6 81°; C4-O5-C6-C7 -167°; C6-C7-C8-C9 -4°       0.00
2          C1-C2-C4-O5 3°; C2-C4-O5-C6 80°; C4-O5-C6-C7 -170°; C6-C7-C8-C9 178°      0.00
3          C1-C2-C4-O5 -124°; C2-C4-O5-C6 69°; C4-O5-C6-C7 -165°; C6-C7-C8-C9 -175°  0.99
4          C1-C2-C4-O5 124°; C2-C4-O5-C6 -67°; C4-O5-C6-C7 176°; C6-C7-C8-C9 176°    1.04

### C=C(Br)CO/C=C/c1ccc(F)cc1

conformer  shape                                                                 energy above the lowest (kcal/mol)
1          C1-C2-C4-O5 4°; C2-C4-O5-C6 83°; C4-O5-C6-C7 -8°; C6-C7-C8-C9 154°    0.00
2          C1-C2-C4-O5 0°; C2-C4-O5-C6 -178°; C4-O5-C6-C7 -1°; C6-C7-C8-C9 -25°  0.13
3          C1-C2-C4-O5 1°; C2-C4-O5-C6 79°; C4-O5-C6-C7 -173°; C6-C7-C8-C9 -23°  0.74
4          C1-C2-C4-O5 4°; C2-C4-O5-C6 78°; C4-O5-C6-C7 -175°; C6-C7-C8-C9 -27°  0.78
5          C1-C2-C4-O5 119°; C2-C4-O5-C6 177°; C4-O5-C6-C7 3°; C6-C7-C8-C9 29°   1.16

### C=C(Br)CO/C=C\c1ccco1

conformer  shape                                                                    energy above the lowest (kcal/mol)
1          C1-C2-C4-O5 4°; C2-C4-O5-C6 80°; C4-O5-C6-C7 -162°; C6-C7-C8-C9 -3°      0.00
2          C1-C2-C4-O5 -1°; C2-C4-O5-C6 -81°; C4-O5-C6-C7 169°; C6-C7-C8-C9 1°      0.04
3          C1-C2-C4-O5 125°; C2-C4-O5-C6 -70°; C4-O5-C6-C7 159°; C6-C7-C8-C9 -2°    1.48
4          C1-C2-C4-O5 -3°; C2-C4-O5-C6 -84°; C4-O5-C6-C7 157°; C6-C7-C8-C9 178°    2.03
5          C1-C2-C4-O5 -121°; C2-C4-O5-C6 -180°; C4-O5-C6-C7 170°; C6-C7-C8-C9 -2°  2.12

### C=C(C#CC)CO/C=C/C(=O)OC

conformer  shape                                                                                         energy above the lowest (kcal/mol)
1          C1-C2-C6-O7 0°; C2-C6-O7-C8 -180°; C6-O7-C8-C9 0°; C8-C9-C10-O11 0°; C9-C10-O12-C13 180°      0.00
2          C1-C2-C6-O7 0°; C2-C6-O7-C8 -180°; C6-O7-C8-C9 0°; C8-C9-C10-O11 -180°; C9-C10-O12-C13 -180°  0.62
3          C1-C2-C6-O7 118°; C2-C6-O7-C8 177°; C6-O7-C8-C9 0°; C8-C9-C10-O11 -1°; C9-C10-O12-C13 180°    0.84
4          C1-C2-C6-O7 7°; C2-C6-O7-C8 81°; C6-O7-C8-C9 -5°; C8-C9-C10-O11 180°; C9-C10-O12-C13 180°     0.97
5          C1-C2-C6-O7 6°; C2-C6-O7-C8 81°; C6-O7-C8-C9 -5°; C8-C9-C10-O11 180°; C9-C10-O12-C13 -180°    0.98